# Bond lengths and angles of ON[C@@H]1C[C@@H](S)CS[C@@H]1Cl (calculated, gas phase, atoms numbered as in the SMILES, hydrogens last)

bond	length (Å)
O1-N2	1.437
N2-C3	1.457
C3-C4	1.521
C4-C5	1.529
C5-S6	1.820
C5-C7	1.525
C7-S8	1.806
S8-C9	1.793
C9-Cl10	1.797
C9-C3	1.526

angle	value (degrees)
O1-N2-C3	107.6
N2-C3-C4	107.4
N2-C3-C9	110.4
C4-C3-C9	113.0
C3-C4-C5	113.7
C4-C5-S6	113.6
C4-C5-C7	111.4
S6-C5-C7	112.6
C5-C7-S8	113.2
C7-S8-C9	98.2
S8-C9-Cl10	112.3
S8-C9-C3	111.4
Cl10-C9-C3	111.3